Calculated bonds broken and formed (isolated molecules, 298.15 K, bond dissociation enthalpies in kJ/mol, ±2 kJ/mol)

CCOC1CCS1 + Cl (hydrogen chloride) → CCOC1(Cl)CCS1 + [H][H] (hydrogen); broken C-H in CCOC1CCS1 387.5, Cl-H in Cl (hydrogen chloride) 431.1; formed C-Cl in CCOC1(Cl)CCS1 335.4, H-H in [H][H] (hydrogen) 435.4; ΔH 818.6 - 770.8 = 47.8 kJ/mol

CCOC1CNCC(B(O)O)C1 + Cl (hydrogen chloride) → OB(O)C1CNCC(OCCCl)C1 + [H][H] (hydrogen); broken C-H in CCOC1CNCC(B(O)O)C1 428.4, Cl-H in Cl (hydrogen chloride) 431.1; formed C-Cl in OB(O)C1CNCC(OCCCl)C1 339.5, H-H in [H][H] (hydrogen) 435.4; ΔH 859.5 - 774.9 = 84.6 kJ/mol